# Bond dissociation enthalpy by substituent, computed (isolated molecules, 298.15 K, ±0.5 kcal/mol)

substituent: molecule; product; bond dissociation enthalpy (kcal/mol)
propynyl: CC#CN(CC#N)C(=O)O; CC#C[N]CC#N + O=[C]O; 79.1
acetoxy: CC(=O)ON(CC#N)C(=O)O; CC(=O)O[N]CC#N + O=[C]O; 80.1
tert-butyl: CC(C)(C)N(CC#N)C(=O)O; CC(C)(C)[N]CC#N + O=[C]O; 93.7
cyclobutyl: N#CCN(C(=O)O)C1CCC1; N#CC[N]C1CCC1 + O=[C]O; 94.7
cyanomethyl: N#CCN(CC#N)C(=O)O; N#CC[N]CC#N + O=[C]O; 96.8
H: N#CCNC(=O)O; N#CC[NH] + O=[C]O; 100.9
trimethylsilyl: C[Si](C)(C)N(CC#N)C(=O)O; C[Si](C)(C)[N]CC#N + O=[C]O; 105.5